## Calculated bond strengths (isolated molecules, 298.15 K, from a machine-learned potential, ±0.02 eV)

### C=CC(S(C)=O)C(C)(C)C

{"bond": "C-H", "radicals_formed": "[CH]=CC(S(C)=O)C(C)(C)C + hydrogen atom ([H])", "bond_dissociation_enthalpy_ev": 4.804}
{"bond": "C-H", "radicals_formed": "C=[C]C(S(C)=O)C(C)(C)C + hydrogen atom ([H])", "bond_dissociation_enthalpy_ev": 4.616}
{"bond": "C-H", "radicals_formed": "[CH2]C(C)(C)C(C=C)S(C)=O + hydrogen atom ([H])", "bond_dissociation_enthalpy_ev": 4.419}
{"bond": "C-H", "radicals_formed": "[CH2]S(=O)C(C=C)C(C)(C)C + hydrogen atom ([H])", "bond_dissociation_enthalpy_ev": 4.395}
{"bond": "C-C", "radicals_formed": "vinyl radical ([CH]=C) + CS(=O)[CH]C(C)(C)C", "bond_dissociation_enthalpy_ev": 4.305}
{"bond": "C-H", "radicals_formed": "C=C[C](S(C)=O)C(C)(C)C + hydrogen atom ([H])", "bond_dissociation_enthalpy_ev": 3.780}
{"bond": "C-C", "radicals_formed": "C=CC([C](C)C)S(C)=O + methyl radical ([CH3])", "bond_dissociation_enthalpy_ev": 3.664}
{"bond": "C-C", "radicals_formed": "C=C[CH]S(C)=O + tert-butyl radical (C[C](C)C)", "bond_dissociation_enthalpy_ev": 3.084}
{"bond": "C-S", "radicals_formed": "C=CC([S]=O)C(C)(C)C + methyl radical ([CH3])", "bond_dissociation_enthalpy_ev": 2.372}
{"bond": "C-S", "radicals_formed": "C=C[CH]C(C)(C)C + C[S]=O", "bond_dissociation_enthalpy_ev": 1.680}

### C=CC(S(C)=O)C(F)(F)F

{"bond": "C-F", "radicals_formed": "C=CC([C](F)F)S(C)=O + fluorine atom ([F])", "bond_dissociation_enthalpy_ev": 5.392}
{"bond": "C-H", "radicals_formed": "[CH]=CC(S(C)=O)C(F)(F)F + hydrogen atom ([H])", "bond_dissociation_enthalpy_ev": 4.839}
{"bond": "C-H", "radicals_formed": "C=[C]C(S(C)=O)C(F)(F)F + hydrogen atom ([H])", "bond_dissociation_enthalpy_ev": 4.723}
{"bond": "C-H", "radicals_formed": "[CH2]S(=O)C(C=C)C(F)(F)F + hydrogen atom ([H])", "bond_dissociation_enthalpy_ev": 4.399}
{"bond": "C-C", "radicals_formed": "vinyl radical ([CH]=C) + CS(=O)[CH]C(F)(F)F", "bond_dissociation_enthalpy_ev": 4.390}
{"bond": "C-H", "radicals_formed": "C=C[C](S(C)=O)C(F)(F)F + hydrogen atom ([H])", "bond_dissociation_enthalpy_ev": 3.726}
{"bond": "C-C", "radicals_formed": "C=C[CH]S(C)=O + F[C](F)F", "bond_dissociation_enthalpy_ev": 3.497}
{"bond": "C-S", "radicals_formed": "C=CC([S]=O)C(F)(F)F + methyl radical ([CH3])", "bond_dissociation_enthalpy_ev": 2.382}
{"bond": "C-S", "radicals_formed": "C=C[CH]C(F)(F)F + C[S]=O", "bond_dissociation_enthalpy_ev": 1.582}

### C=CC([N+](=O)[O-])S(C)=O

{"bond": "C-H", "radicals_formed": "[CH]=CC([N+](=O)[O-])S(C)=O + hydrogen atom ([H])", "bond_dissociation_enthalpy_ev": 4.872}
{"bond": "C-H", "radicals_formed": "C=[C]C([N+](=O)[O-])S(C)=O + hydrogen atom ([H])", "bond_dissociation_enthalpy_ev": 4.807}
{"bond": "C-H", "radicals_formed": "[CH2]S(=O)C(C=C)[N+](=O)[O-] + hydrogen atom ([H])", "bond_dissociation_enthalpy_ev": 4.410}
{"bond": "C-C", "radicals_formed": "vinyl radical ([CH]=C) + CS(=O)[CH][N+](=O)[O-]", "bond_dissociation_enthalpy_ev": 4.304}
{"bond": "C-H", "radicals_formed": "C=C[C]([N+](=O)[O-])S(C)=O + hydrogen atom ([H])", "bond_dissociation_enthalpy_ev": 3.641}
{"bond": "C-S", "radicals_formed": "C=CC([S]=O)[N+](=O)[O-] + methyl radical ([CH3])", "bond_dissociation_enthalpy_ev": 2.426}
{"bond": "C-N", "radicals_formed": "C=C[CH]S(C)=O + O=[N+][O-]", "bond_dissociation_enthalpy_ev": 1.814}
{"bond": "C-S", "radicals_formed": "C=C[CH][N+](=O)[O-] + C[S]=O", "bond_dissociation_enthalpy_ev": 1.471}

### C=CC(c1ccc(F)cc1)S(C)=O

{"bond": "C-F", "radicals_formed": "C=CC(c1cc[c]cc1)S(C)=O + fluorine atom ([F])", "bond_dissociation_enthalpy_ev": 5.485}
{"bond": "C-H", "radicals_formed": "C=CC(c1c[c]c(F)cc1)S(C)=O + hydrogen atom ([H])", "bond_dissociation_enthalpy_ev": 5.001}
{"bond": "C-H", "radicals_formed": "C=CC(c1[c]cc(F)cc1)S(C)=O + hydrogen atom ([H])", "bond_dissociation_enthalpy_ev": 4.911}
{"bond": "C-H", "radicals_formed": "[CH]=CC(c1ccc(F)cc1)S(C)=O + hydrogen atom ([H])", "bond_dissociation_enthalpy_ev": 4.836}
{"bond": "C-H", "radicals_formed": "C=[C]C(c1ccc(F)cc1)S(C)=O + hydrogen atom ([H])", "bond_dissociation_enthalpy_ev": 4.649}
{"bond": "C-H", "radicals_formed": "[CH2]S(=O)C(C=C)c1ccc(F)cc1 + hydrogen atom ([H])", "bond_dissociation_enthalpy_ev": 4.392}
{"bond": "C-C", "radicals_formed": "vinyl radical ([CH]=C) + CS(=O)[CH]c1ccc(F)cc1", "bond_dissociation_enthalpy_ev": 3.946}
{"bond": "C-C", "radicals_formed": "C=C[CH]S(C)=O + Fc1cc[c]cc1", "bond_dissociation_enthalpy_ev": 3.875}
{"bond": "C-H", "radicals_formed": "C=C[C](c1ccc(F)cc1)S(C)=O + hydrogen atom ([H])", "bond_dissociation_enthalpy_ev": 3.529}
{"bond": "C-S", "radicals_formed": "C=CC([S]=O)c1ccc(F)cc1 + methyl radical ([CH3])", "bond_dissociation_enthalpy_ev": 2.399}
{"bond": "C-S", "radicals_formed": "C=C[CH]c1ccc(F)cc1 + C[S]=O", "bond_dissociation_enthalpy_ev": 1.428}

### C=CC(c1ccc(OC)cc1)S(C)=O

{"bond": "C-H", "radicals_formed": "C=CC(c1c[c]c(OC)cc1)S(C)=O + hydrogen atom ([H])", "bond_dissociation_enthalpy_ev": 4.888}
{"bond": "C-H", "radicals_formed": "C=CC(c1[c]cc(OC)cc1)S(C)=O + hydrogen atom ([H])", "bond_dissociation_enthalpy_ev": 4.859}
{"bond": "C-H", "radicals_formed": "[CH]=CC(c1ccc(OC)cc1)S(C)=O + hydrogen atom ([H])", "bond_dissociation_enthalpy_ev": 4.838}
{"bond": "C-H", "radicals_formed": "C=[C]C(c1ccc(OC)cc1)S(C)=O + hydrogen atom ([H])", "bond_dissociation_enthalpy_ev": 4.654}
{"bond": "C-O", "radicals_formed": "C=CC(c1cc[c]cc1)S(C)=O + methoxy radical (C[O])", "bond_dissociation_enthalpy_ev": 4.435}
{"bond": "C-H", "radicals_formed": "[CH2]S(=O)C(C=C)c1ccc(OC)cc1 + hydrogen atom ([H])", "bond_dissociation_enthalpy_ev": 4.388}
{"bond": "C-H", "radicals_formed": "[CH2]Oc1ccc(C(C=C)S(C)=O)cc1 + hydrogen atom ([H])", "bond_dissociation_enthalpy_ev": 4.243}
{"bond": "C-C", "radicals_formed": "vinyl radical ([CH]=C) + COc1ccc([CH]S(C)=O)cc1", "bond_dissociation_enthalpy_ev": 3.918}
{"bond": "C-C", "radicals_formed": "C=C[CH]S(C)=O + COc1cc[c]cc1", "bond_dissociation_enthalpy_ev": 3.906}
{"bond": "C-H", "radicals_formed": "C=C[C](c1ccc(OC)cc1)S(C)=O + hydrogen atom ([H])", "bond_dissociation_enthalpy_ev": 3.520}
{"bond": "C-O", "radicals_formed": "C=CC(c1ccc([O])cc1)S(C)=O + methyl radical ([CH3])", "bond_dissociation_enthalpy_ev": 2.825}
{"bond": "C-S", "radicals_formed": "C=CC([S]=O)c1ccc(OC)cc1 + methyl radical ([CH3])", "bond_dissociation_enthalpy_ev": 2.397}
{"bond": "C-S", "radicals_formed": "C=C[CH]c1ccc(OC)cc1 + C[S]=O", "bond_dissociation_enthalpy_ev": 1.436}

### C=CC(c1ccc([N+](=O)[O-])cc1)S(C)=O

{"bond": "C-H", "radicals_formed": "C=CC(c1c[c]c([N+](=O)[O-])cc1)S(C)=O + hydrogen atom ([H])", "bond_dissociation_enthalpy_ev": 5.013}
{"bond": "C-H", "radicals_formed": "C=CC(c1[c]cc([N+](=O)[O-])cc1)S(C)=O + hydrogen atom ([H])", "bond_dissociation_enthalpy_ev": 4.877}
{"bond": "C-H", "radicals_formed": "[CH]=CC(c1ccc([N+](=O)[O-])cc1)S(C)=O + hydrogen atom ([H])", "bond_dissociation_enthalpy_ev": 4.833}
{"bond": "C-H", "radicals_formed": "C=[C]C(c1ccc([N+](=O)[O-])cc1)S(C)=O + hydrogen atom ([H])", "bond_dissociation_enthalpy_ev": 4.649}
{"bond": "C-H", "radicals_formed": "[CH2]S(=O)C(C=C)c1ccc([N+](=O)[O-])cc1 + hydrogen atom ([H])", "bond_dissociation_enthalpy_ev": 4.410}
{"bond": "C-C", "radicals_formed": "vinyl radical ([CH]=C) + CS(=O)[CH]c1ccc([N+](=O)[O-])cc1", "bond_dissociation_enthalpy_ev": 3.910}
{"bond": "C-C", "radicals_formed": "C=C[CH]S(C)=O + O=[N+]([O-])c1cc[c]cc1", "bond_dissociation_enthalpy_ev": 3.858}
{"bond": "C-H", "radicals_formed": "C=C[C](c1ccc([N+](=O)[O-])cc1)S(C)=O + hydrogen atom ([H])", "bond_dissociation_enthalpy_ev": 3.535}
{"bond": "C-N", "radicals_formed": "C=CC(c1cc[c]cc1)S(C)=O + O=[N+][O-]", "bond_dissociation_enthalpy_ev": 3.181}
{"bond": "C-S", "radicals_formed": "C=CC([S]=O)c1ccc([N+](=O)[O-])cc1 + methyl radical ([CH3])", "bond_dissociation_enthalpy_ev": 2.419}
{"bond": "C-S", "radicals_formed": "C=C[CH]c1ccc([N+](=O)[O-])cc1 + C[S]=O", "bond_dissociation_enthalpy_ev": 1.374}

### C=CC(c1ccco1)S(C)=O

{"bond": "C-H", "radicals_formed": "C=CC(c1[c]cco1)S(C)=O + hydrogen atom ([H])", "bond_dissociation_enthalpy_ev": 5.223}
{"bond": "C-H", "radicals_formed": "C=CC(c1c[c]co1)S(C)=O + hydrogen atom ([H])", "bond_dissociation_enthalpy_ev": 5.203}
{"bond": "C-H", "radicals_formed": "C=CC(c1cc[c]o1)S(C)=O + hydrogen atom ([H])", "bond_dissociation_enthalpy_ev": 5.198}
{"bond": "C-H", "radicals_formed": "[CH]=CC(c1ccco1)S(C)=O + hydrogen atom ([H])", "bond_dissociation_enthalpy_ev": 4.859}
{"bond": "C-H", "radicals_formed": "C=[C]C(c1ccco1)S(C)=O + hydrogen atom ([H])", "bond_dissociation_enthalpy_ev": 4.702}
{"bond": "C-H", "radicals_formed": "[CH2]S(=O)C(C=C)c1ccco1 + hydrogen atom ([H])", "bond_dissociation_enthalpy_ev": 4.382}
{"bond": "C-C", "radicals_formed": "C=C[CH]S(C)=O + [c]1ccco1", "bond_dissociation_enthalpy_ev": 4.211}
{"bond": "C-C", "radicals_formed": "vinyl radical ([CH]=C) + CS(=O)[CH]c1ccco1", "bond_dissociation_enthalpy_ev": 3.733}
{"bond": "C-H", "radicals_formed": "C=C[C](c1ccco1)S(C)=O + hydrogen atom ([H])", "bond_dissociation_enthalpy_ev": 3.400}
{"bond": "C-S", "radicals_formed": "C=CC([S]=O)c1ccco1 + methyl radical ([CH3])", "bond_dissociation_enthalpy_ev": 2.406}
{"bond": "C-S", "radicals_formed": "C=C[CH]c1ccco1 + C[S]=O", "bond_dissociation_enthalpy_ev": 1.279}

### C=CCC(C=C)S(C)=O

{"bond": "C-H", "radicals_formed": "[CH]=CC(CC=C)S(C)=O + hydrogen atom ([H])", "bond_dissociation_enthalpy_ev": 4.838}
{"bond": "C-H", "radicals_formed": "[CH]=CCC(C=C)S(C)=O + hydrogen atom ([H])", "bond_dissociation_enthalpy_ev": 4.825}
{"bond": "C-H", "radicals_formed": "C=[C]CC(C=C)S(C)=O + hydrogen atom ([H])", "bond_dissociation_enthalpy_ev": 4.697}
{"bond": "C-H", "radicals_formed": "C=[C]C(CC=C)S(C)=O + hydrogen atom ([H])", "bond_dissociation_enthalpy_ev": 4.657}
{"bond": "C-H", "radicals_formed": "[CH2]S(=O)C(C=C)CC=C + hydrogen atom ([H])", "bond_dissociation_enthalpy_ev": 4.390}
{"bond": "C-C", "radicals_formed": "C=CC[CH]S(C)=O + vinyl radical ([CH]=C)", "bond_dissociation_enthalpy_ev": 4.312}
{"bond": "C-C", "radicals_formed": "vinyl radical ([CH]=C) + [CH2]C(C=C)S(C)=O", "bond_dissociation_enthalpy_ev": 4.311}
{"bond": "C-H", "radicals_formed": "C=C[CH]C(C=C)S(C)=O + hydrogen atom ([H])", "bond_dissociation_enthalpy_ev": 3.678}
{"bond": "C-H", "radicals_formed": "C=CC[C](C=C)S(C)=O + hydrogen atom ([H])", "bond_dissociation_enthalpy_ev": 3.636}
{"bond": "C-C", "radicals_formed": "allyl radical ([CH2]C=C) + C=C[CH]S(C)=O", "bond_dissociation_enthalpy_ev": 2.643}
{"bond": "C-S", "radicals_formed": "C=CCC(C=C)[S]=O + methyl radical ([CH3])", "bond_dissociation_enthalpy_ev": 2.380}
{"bond": "C-S", "radicals_formed": "C=C[CH]CC=C + C[S]=O", "bond_dissociation_enthalpy_ev": 1.754}